Bond dissociation enthalpy by substituent, computed (gas phase, 298.15 K, from a machine-learned potential, ±2 kJ/mol)

| substituent | molecule | product | bond dissociation enthalpy (kJ/mol) |
| --- | --- | --- | --- |
| methoxycarbonyl | COC(=O)CNS(=O)(=O)c1cccc(C(=O)O)c1 | COC(=O)CNS(=O)(=O)c1c[c]cc(C(=O)O)c1 + [H] | 472 |
| formyl | O=CCNS(=O)(=O)c1cccc(C(=O)O)c1 | O=CCNS(=O)(=O)c1c[c]cc(C(=O)O)c1 + [H] | 473 |
| aminomethyl | NCCNS(=O)(=O)c1cccc(C(=O)O)c1 | NCCNS(=O)(=O)c1c[c]cc(C(=O)O)c1 + [H] | 473 |
| tert-butyl | CC(C)(C)CNS(=O)(=O)c1cccc(C(=O)O)c1 | CC(C)(C)CNS(=O)(=O)c1c[c]cc(C(=O)O)c1 + [H] | 475 |
| dimethylamino | CN(C)CNS(=O)(=O)c1cccc(C(=O)O)c1 | CN(C)CNS(=O)(=O)c1c[c]cc(C(=O)O)c1 + [H] | 475 |
| isopropyl | CC(C)CNS(=O)(=O)c1cccc(C(=O)O)c1 | CC(C)CNS(=O)(=O)c1c[c]cc(C(=O)O)c1 + [H] | 475 |
| ethyl | CCCNS(=O)(=O)c1cccc(C(=O)O)c1 | CCCNS(=O)(=O)c1c[c]cc(C(=O)O)c1 + [H] | 475 |
| methyl | CCNS(=O)(=O)c1cccc(C(=O)O)c1 | CCNS(=O)(=O)c1c[c]cc(C(=O)O)c1 + [H] | 475 |
| methoxy | COCNS(=O)(=O)c1cccc(C(=O)O)c1 | COCNS(=O)(=O)c1c[c]cc(C(=O)O)c1 + [H] | 475 |
| hydroxymethyl | O=C(O)c1cccc(S(=O)(=O)NCCO)c1 | O=C(O)c1c[c]cc(S(=O)(=O)NCCO)c1 + [H] | 475 |
| ethynyl | C#CCNS(=O)(=O)c1cccc(C(=O)O)c1 | C#CCNS(=O)(=O)c1c[c]cc(C(=O)O)c1 + [H] | 475 |
| cyclopropyl | O=C(O)c1cccc(S(=O)(=O)NCC2CC2)c1 | O=C(O)c1c[c]cc(S(=O)(=O)NCC2CC2)c1 + [H] | 475 |
| carbamoyl | NC(=O)CNS(=O)(=O)c1cccc(C(=O)O)c1 | NC(=O)CNS(=O)(=O)c1c[c]cc(C(=O)O)c1 + [H] | 475 |
| H | CNS(=O)(=O)c1cccc(C(=O)O)c1 | CNS(=O)(=O)c1c[c]cc(C(=O)O)c1 + [H] | 475 |
| acetyl | CC(=O)CNS(=O)(=O)c1cccc(C(=O)O)c1 | CC(=O)CNS(=O)(=O)c1c[c]cc(C(=O)O)c1 + [H] | 475 |
| vinyl | C=CCNS(=O)(=O)c1cccc(C(=O)O)c1 | C=CCNS(=O)(=O)c1c[c]cc(C(=O)O)c1 + [H] | 475 |
| methylthio | CSCNS(=O)(=O)c1cccc(C(=O)O)c1 | CSCNS(=O)(=O)c1c[c]cc(C(=O)O)c1 + [H] | 475 |
| amino | NCNS(=O)(=O)c1cccc(C(=O)O)c1 | NCNS(=O)(=O)c1c[c]cc(C(=O)O)c1 + [H] | 475 |
| acetoxy | CC(=O)OCNS(=O)(=O)c1cccc(C(=O)O)c1 | CC(=O)OCNS(=O)(=O)c1c[c]cc(C(=O)O)c1 + [H] | 476 |
| acetamido | CC(=O)NCNS(=O)(=O)c1cccc(C(=O)O)c1 | CC(=O)NCNS(=O)(=O)c1c[c]cc(C(=O)O)c1 + [H] | 476 |
| fluoro | O=C(O)c1cccc(S(=O)(=O)NCF)c1 | O=C(O)c1c[c]cc(S(=O)(=O)NCF)c1 + [H] | 476 |
| carboxy | O=C(O)CNS(=O)(=O)c1cccc(C(=O)O)c1 | O=C(O)CNS(=O)(=O)c1c[c]cc(C(=O)O)c1 + [H] | 476 |
| cyano | N#CCNS(=O)(=O)c1cccc(C(=O)O)c1 | N#CCNS(=O)(=O)c1c[c]cc(C(=O)O)c1 + [H] | 476 |
| mercapto | O=C(O)c1cccc(S(=O)(=O)NCS)c1 | O=C(O)c1c[c]cc(S(=O)(=O)NCS)c1 + [H] | 476 |
| hydroxy | O=C(O)c1cccc(S(=O)(=O)NCO)c1 | O=C(O)c1c[c]cc(S(=O)(=O)NCO)c1 + [H] | 476 |
| trifluoromethyl | O=C(O)c1cccc(S(=O)(=O)NCC(F)(F)F)c1 | O=C(O)c1c[c]cc(S(=O)(=O)NCC(F)(F)F)c1 + [H] | 476 |
| chloro | O=C(O)c1cccc(S(=O)(=O)NCCl)c1 | O=C(O)c1c[c]cc(S(=O)(=O)NCCl)c1 + [H] | 476 |
| bromo | O=C(O)c1cccc(S(=O)(=O)NCBr)c1 | O=C(O)c1c[c]cc(S(=O)(=O)NCBr)c1 + [H] | 476 |
| methylsulfonyl | CS(=O)(=O)CNS(=O)(=O)c1cccc(C(=O)O)c1 | CS(=O)(=O)CNS(=O)(=O)c1c[c]cc(C(=O)O)c1 + [H] | 476 |
| nitro | O=C(O)c1cccc(S(=O)(=O)NC[N+](=O)[O-])c1 | O=C(O)c1c[c]cc(S(=O)(=O)NC[N+](=O)[O-])c1 + [H] | 476 |

| substituent | molecule | product | bond dissociation enthalpy (kJ/mol) |
| --- | --- | --- | --- |
| vinyl | C=CC(C)CC(C)(C)C | C=C[C](C)CC(C)(C)C + [H] | 341 |
| formyl | CC(C=O)CC(C)(C)C | C[C](C=O)CC(C)(C)C + [H] | 357 |
| ethynyl | C#CC(C)CC(C)(C)C | C#C[C](C)CC(C)(C)C + [H] | 357 |
| phenyl | CC(CC(C)(C)C)c1ccccc1 | C[C](CC(C)(C)C)c1ccccc1 + [H] | 359 |
| acetyl | CC(=O)C(C)CC(C)(C)C | C[C](CC(C)(C)C)C(C)=O + [H] | 366 |
| azidocarbonyl | CC(CC(C)(C)C)C(=O)N=[N+]=[N-] | C[C](CC(C)(C)C)C(=O)N=[N+]=[N-] + [H] | 369 |
| cyano | CC(C#N)CC(C)(C)C | C[C](C#N)CC(C)(C)C + [H] | 370 |
| carboxy | CC(CC(C)(C)C)C(=O)O | C[C](CC(C)(C)C)C(=O)O + [H] | 373 |
| amino | CC(N)CC(C)(C)C | C[C](N)CC(C)(C)C + [H] | 374 |
| methoxycarbonyl | COC(=O)C(C)CC(C)(C)C | COC(=O)[C](C)CC(C)(C)C + [H] | 375 |
| methylthio | CSC(C)CC(C)(C)C | CS[C](C)CC(C)(C)C + [H] | 378 |
| mercapto | CC(S)CC(C)(C)C | C[C](S)CC(C)(C)C + [H] | 378 |
| carbamoyl | CC(CC(C)(C)C)C(N)=O | C[C](CC(C)(C)C)C(N)=O + [H] | 378 |
| dimethylamino | CC(CC(C)(C)C)N(C)C | C[C](CC(C)(C)C)N(C)C + [H] | 382 |
| nitro | CC(CC(C)(C)C)[N+](=O)[O-] | C[C](CC(C)(C)C)[N+](=O)[O-] + [H] | 386 |
| acetamido | CC(=O)NC(C)CC(C)(C)C | C[C](CC(C)(C)C)NC(C)=O + [H] | 387 |
| hydroxy | CC(O)CC(C)(C)C | C[C](O)CC(C)(C)C + [H] | 389 |
| cyclopropyl | CC(CC(C)(C)C)C1CC1 | C[C](CC(C)(C)C)C1CC1 + [H] | 390 |
| isopropyl | CC(C)C(C)CC(C)(C)C | C[C](CC(C)(C)C)C(C)C + [H] | 394 |
| chloro | CC(Cl)CC(C)(C)C | C[C](Cl)CC(C)(C)C + [H] | 394 |
| methoxy | COC(C)CC(C)(C)C | CO[C](C)CC(C)(C)C + [H] | 394 |
| methyl | CC(C)CC(C)(C)C | C[C](C)CC(C)(C)C + [H] | 395 |
| ethyl | CCC(C)CC(C)(C)C | CC[C](C)CC(C)(C)C + [H] | 397 |
| benzyl | CC(Cc1ccccc1)CC(C)(C)C | C[C](Cc1ccccc1)CC(C)(C)C + [H] | 398 |
| bromo | CC(Br)CC(C)(C)C | C[C](Br)CC(C)(C)C + [H] | 398 |
| hydroxymethyl | CC(CO)CC(C)(C)C | C[C](CO)CC(C)(C)C + [H] | 398 |
| methylsulfonyl | CC(CC(C)(C)C)S(C)(=O)=O | C[C](CC(C)(C)C)S(C)(=O)=O + [H] | 398 |
| aminomethyl | CC(CN)CC(C)(C)C | C[C](CN)CC(C)(C)C + [H] | 399 |
| tert-butyl | CC(CC(C)(C)C)C(C)(C)C | C[C](CC(C)(C)C)C(C)(C)C + [H] | 400 |
| trifluoromethyl | CC(CC(C)(C)C)C(F)(F)F | C[C](CC(C)(C)C)C(F)(F)F + [H] | 406 |
| fluoro | CC(F)CC(C)(C)C | C[C](F)CC(C)(C)C + [H] | 406 |
| acetoxy | CC(=O)OC(C)CC(C)(C)C | C[C](CC(C)(C)C)OC(C)=O + [H] | 409 |
| sulfooxy | CC(CC(C)(C)C)OS(=O)(=O)O | C[C](CC(C)(C)C)OS(=O)(=O)O + [H] | 410 |
| H | CCCC(C)(C)C | C[CH]CC(C)(C)C + [H] | 411 |

| substituent | molecule | product | bond dissociation enthalpy (kJ/mol) |
| --- | --- | --- | --- |
| hydroxy | C=CC(CCO)OC(=O)CO | C=CC(CCO)OC(=O)[CH]O + [H] | 353 |
| 4-cyanophenyl | C=CC(CCO)OC(=O)Cc1ccc(C#N)cc1 | C=CC(CCO)OC(=O)[CH]c1ccc(C#N)cc1 + [H] | 356 |
| 4-methoxyphenyl | C=CC(CCO)OC(=O)Cc1ccc(OC)cc1 | C=CC(CCO)OC(=O)[CH]c1ccc(OC)cc1 + [H] | 364 |
| 2-oxopropyl | C=CC(CCO)OC(=O)CCC(C)=O | C=CC(CCO)OC(=O)[CH]CC(C)=O + [H] | 400 |
| H | C=CC(CCO)OC(C)=O | [CH2]C(=O)OC(C=C)CCO + [H] | 412 |
| methylsulfonyl | C=CC(CCO)OC(=O)CS(C)(=O)=O | C=CC(CCO)OC(=O)[CH]S(C)(=O)=O + [H] | 429 |